# Electron affinities of radicals (computed, isolated molecules, 298.15 K, ±1.8 kJ/mol)

radical,anion,electron affinity (kJ/mol)
[C]#CCSCOC,[C-]#CCSCOC,322.4
[C]#CCSCS,[C-]#CCSCS,336.1
C#CCSC[S],C#CCSC[S-],240.6